Distorted molecules, calculated positions (Å) and forces (eV/Å, ±0.009). Atoms in the order of the SMILES, hydrogens last

# CC(=O)Cc1cc(CC(C)=O)on1

Energy above the relaxed shape: 0.55 eV

{"atoms": ["C", "C", "O", "C", "C", "C", "C", "C", "C", "C", "O", "O", "N", "H", "H", "H", "H", "H", "H", "H", "H", "H", "H", "H"],
 "positions": [[-1.88, 2.78, -2.65], [-1.16, 2.08, -1.55], [0.02, 2.22, -1.32], [-1.99, 1.11, -0.69], [-1.22, 0.15, 0.07], [-0.17, 0.32, 0.97], [0.15, -0.93, 1.41], [1.22, -1.5, 2.31], [2.27, -2.3, 1.6], [2.6, -1.97, 0.22], [2.85, -3.22, 2.19], [-0.59, -1.84, 0.81], [-1.52, -1.13, -0.07], [-2.11, 2.16, -3.4], [-1.28, 3.57, -3.0], [-2.79, 3.24, -2.21], [-2.75, 0.6, -1.35], [-2.57, 1.74, -0.03], [0.33, 1.22, 1.31], [0.75, -2.18, 3.06], [1.69, -0.68, 2.8], [3.53, -2.44, -0.14], [1.8, -2.2, -0.49], [2.76, -0.85, 0.07]],
 "forces": [[-0.2, 2.74, 3.3], [0.06, -1.23, 0.59], [0.4, 0.37, -0.09], [-1.3, 0.57, -1.68], [0.26, -1.92, 0.12], [1.33, 0.58, 1.51], [0.54, -0.02, -0.22], [-1.55, -0.33, 0.31], [1.18, -2.21, 0.92], [1.15, 1.9, -1.7], [-0.95, 1.48, -0.65], [-1.43, 0.57, -1.03], [0.51, -0.52, 0.44], [-1.05, -2.44, -2.72], [0.65, 0.66, -0.42], [0.28, -0.44, -0.43], [0.77, 0.38, 0.63], [-0.28, 0.29, 0.32], [-0.27, -0.08, -0.27], [0.41, 0.6, -0.43], [0.41, 0.53, 0.55], [-0.47, -0.05, 0.4], [-0.21, -0.19, 0.18], [-0.28, -1.24, 0.38]]}

# [N-]=[N+]=N/C=C\C=O

Energy above the relaxed shape: 3.95 eV

{"atoms": ["N", "N", "N", "C", "C", "C", "O", "H", "H", "H"],
 "positions": [[2.61, -1.98, 1.28], [1.81, -1.19, 0.97], [0.97, -0.12, 0.77], [-0.1, -0.72, -0.4], [-0.94, 0.16, -0.81], [-0.92, 1.78, -0.44], [-1.82, 2.17, -0.79], [-0.19, -1.79, -0.45], [-1.85, -0.34, -1.26], [0.0, 1.83, 0.19]],
 "forces": [[-2.33, 2.1, -0.88], [-0.21, 1.59, 0.29], [1.05, -5.16, -1.88], [3.24, -0.23, 3.93], [-1.35, 0.76, -0.75], [15.66, -14.09, 5.21], [-16.89, 11.84, -5.8], [0.4, -0.1, 0.02], [0.82, 1.32, -0.09], [-0.4, 1.97, -0.04]]}

# Clc1ccc([C@@H]2N[C@H]2C2CCC2)cc1

Energy above the relaxed shape: 2.50 eV

{"atoms": ["Cl", "C", "C", "C", "C", "C", "N", "C", "C", "C", "C", "C", "C", "C", "H", "H", "H", "H", "H", "H", "H", "H", "H", "H", "H", "H", "H", "H"],
 "positions": [[3.55, 3.67, -3.23], [2.54, 2.86, -2.01], [3.12, 1.95, -1.28], [2.46, 1.21, -0.34], [0.97, 1.56, -0.16], [0.13, 0.8, 0.78], [0.81, -0.19, 1.66], [-0.03, -0.7, 0.66], [-1.34, -1.38, 0.99], [-1.39, -2.89, 1.37], [-2.75, -2.96, 0.53], [-2.35, -1.64, -0.14], [0.49, 2.51, -0.97], [1.22, 3.29, -1.83], [4.2, 1.6, -1.4], [2.73, 0.31, 0.22], [-0.68, 1.26, 1.14], [0.3, -0.16, 2.68], [0.51, -1.22, -0.16], [-1.89, -0.69, 1.8], [-0.61, -3.36, 0.8], [-1.41, -3.13, 2.47], [-3.6, -2.76, 1.24], [-2.91, -3.82, -0.08], [-3.06, -0.94, -0.43], [-1.78, -1.85, -1.1], [-0.55, 2.8, -0.71], [0.85, 3.95, -2.35]],
 "forces": [[-0.46, -0.11, 0.31], [-1.7, 4.45, -2.85], [4.4, -5.32, 2.92], [-5.43, 0.65, 0.68], [4.9, -2.39, 0.2], [3.16, -3.01, -1.38], [-0.51, 1.32, 4.04], [-1.1, -1.19, -1.44], [-1.11, 2.47, 1.61], [-1.37, 0.85, 0.27], [-0.11, 0.75, 2.03], [2.49, -1.64, -1.48], [-2.69, 1.73, 1.16], [4.76, -6.8, 3.6], [-1.38, 1.06, -0.37], [0.79, 0.5, -0.15], [-3.13, 1.89, 1.51], [1.4, -0.26, -3.18], [-0.3, 0.56, 0.56], [1.13, -1.58, -1.36], [0.56, -0.67, 0.08], [0.19, -0.02, -1.31], [0.72, -0.46, -0.79], [-0.22, -0.47, -0.23], [-1.39, 1.33, -0.01], [-0.49, 0.06, 1.11], [0.33, 0.0, -0.71], [-3.45, 6.29, -4.81]]}

# C=CCCSSCc1ccc(C#N)cc1

Energy above the relaxed shape: 0.95 eV

{"atoms": ["C", "C", "C", "C", "S", "S", "C", "C", "C", "C", "C", "C", "N", "C", "C", "H", "H", "H", "H", "H", "H", "H", "H", "H", "H", "H", "H", "H"],
 "positions": [[-0.63, -2.86, 0.79], [-0.09, -3.01, -0.42], [-0.13, -1.96, -1.4], [-1.07, -0.85, -1.29], [-1.12, 0.35, -2.66], [0.82, 0.92, -2.9], [0.99, 2.32, -1.73], [0.7, 1.91, -0.32], [1.58, 1.07, 0.37], [1.26, 0.6, 1.63], [0.04, 0.95, 2.21], [-0.31, 0.43, 3.5], [-0.59, 0.01, 4.54], [-0.84, 1.8, 1.54], [-0.5, 2.28, 0.28], [-0.48, -3.6, 1.56], [-1.24, -2.01, 1.05], [0.51, -3.9, -0.61], [-0.61, -2.6, -2.44], [0.79, -1.73, -1.86], [-0.74, -0.33, -0.39], [-2.11, -1.13, -1.16], [2.03, 2.63, -1.85], [0.34, 3.13, -2.05], [2.51, 0.78, -0.1], [1.94, -0.06, 2.15], [-1.77, 2.08, 2.0], [-1.19, 2.92, -0.25]],
 "forces": [[-0.08, -0.39, 0.32], [0.4, 0.09, 1.9], [-2.4, -3.71, -5.92], [-0.14, 1.56, 1.35], [0.14, -0.2, 0.02], [-0.02, 0.02, -0.03], [0.04, 0.01, 0.01], [0.01, -0.04, 0.02], [-0.04, 0.02, 0.0], [0.0, 0.01, -0.03], [0.01, -0.03, 0.04], [0.02, 0.02, -0.06], [-0.01, -0.01, 0.04], [0.0, 0.02, -0.01], [-0.01, 0.02, 0.0], [-0.2, -0.09, -0.02], [0.1, 0.06, 0.02], [-0.01, 0.16, -0.2], [1.21, 1.41, 2.31], [1.33, 0.69, 0.08], [-0.47, 0.63, 0.18], [0.15, -0.22, -0.03], [-0.02, -0.01, 0.0], [-0.01, 0.0, -0.01], [0.02, -0.01, 0.0], [0.0, -0.01, 0.01], [-0.01, 0.0, 0.01], [0.0, 0.0, 0.0]]}